Reaction enthalpies from bond strengths, calculated (gas phase, 298.15 K, bond dissociation enthalpies in kJ/mol, ±2 kJ/mol)

CCc1cccc(Cl)c1 + hydrogen fluoride, F → CCc1cc(Cl)ccc1F + hydrogen, [H][H]
Broken: C-H in CCc1cccc(Cl)c1 473.9, F-H in hydrogen fluoride, F 570.3
Formed: C-F in CCc1cc(Cl)ccc1F 530.0, H-H in hydrogen, [H][H] 435.4
ΔH = 1044.2 - 965.4 = 78.8 kJ/mol

[N-]=[N+]=CC(=O)CS + water, O → OCS + [N-]=[N+]=CC=O
Broken: C-C in [N-]=[N+]=CC(=O)CS 319.5, O-H in water, O 496.4
Formed: C-O in OCS 372.7, C-H in [N-]=[N+]=CC=O 370.7
ΔH = 815.9 - 743.4 = 72.5 kJ/mol